Conformers of COc1ccc(-c2ccc([SiH3])s2)cc1 (calculated, isolated molecules, atoms numbered as in the SMILES, hydrogens last, ±0.004 eV)

conformer: shape | energy above the lowest (eV)
1: C1-O2-C3-C4 180°; C5-C6-C7-C8 26° | 0.000
2: C1-O2-C3-C4 -1°; C5-C6-C7-C8 26° | 0.003
3: C1-O2-C3-C4 180°; C5-C6-C7-C8 149° | 0.003
4: C1-O2-C3-C4 0°; C5-C6-C7-C8 -30° | 0.018